Bonds broken and formed (calculated, isolated molecules, 298.15 K, bond dissociation enthalpies in kcal/mol, machine-learned potential, ±0.5 kcal/mol)

CSC1=NCCO1 + hydrogen ([H][H]) → SC1=NCCO1 + methane (C)
Broken: S-C in CSC1=NCCO1 76.2, H-H in hydrogen ([H][H]) 104.1
Formed: S-H in SC1=NCCO1 87.9, C-H in methane (C) 104.7
ΔH = 180.3 - 192.6 = -12.3 kcal/mol

C=CN1CCNCC1 + chloromethane (CCl) → methane (C) + C=CN1CCN(Cl)CC1
Broken: H-N in C=CN1CCNCC1 95.7, C-Cl in chloromethane (CCl) 83.6
Formed: H-C in methane (C) 104.7, N-Cl in C=CN1CCN(Cl)CC1 59.3
ΔH = 179.3 - 164.0 = 15.3 kcal/mol

CCCC=CS + ammonia (N) → NCCC=CS + methane (C)
Broken: C-C in CCCC=CS 90.0, N-H in ammonia (N) 107.2
Formed: C-N in NCCC=CS 87.3, C-H in methane (C) 104.7
ΔH = 197.2 - 192.0 = 5.2 kcal/mol

CP(C)C=CC#N + water (O) → CP(C)C(O)=CC#N + hydrogen ([H][H])
Broken: C-H in CP(C)C=CC#N 103.0, O-H in water (O) 118.6
Formed: C-O in CP(C)C(O)=CC#N 105.6, H-H in hydrogen ([H][H]) 104.1
ΔH = 221.6 - 209.7 = 11.9 kcal/mol

CC(=O)NC(C)CCC(C)(C)C + chlorine (ClCl) → hydrogen chloride (Cl) + CC(CCC(C)(C)C)NC(=O)CCl
Broken: H-C in CC(=O)NC(C)CCC(C)(C)C 98.5, Cl-Cl in chlorine (ClCl) 57.8
Formed: H-Cl in hydrogen chloride (Cl) 103.0, C-Cl in CC(CCC(C)(C)C)NC(=O)CCl 80.7
ΔH = 156.3 - 183.7 = -27.4 kcal/mol

CN(C)c1cccc(C(=O)OCBr)c1 + water (O) → CN(C)c1cccc(C(=O)O)c1 + OCBr
Broken: C-O in CN(C)c1cccc(C(=O)OCBr)c1 96.8, O-H in water (O) 118.6
Formed: C-O in CN(C)c1cccc(C(=O)O)c1 109.4, O-H in OCBr 105.0
ΔH = 215.4 - 214.4 = 1.0 kcal/mol